**Computed reaction enthalpies from bond strengths (gas phase, 298.15 K, bond dissociation enthalpies in kcal/mol, machine-learned potential, ±0.5 kcal/mol)**

CN(C)CC(N)CC#N + hydrogen peroxide (OO) -> CN(C)CC(O)CC#N + hydroxylamine (NO); broken C-N in CN(C)CC(N)CC#N 87.7, O-O in hydrogen peroxide (OO) 50.1; formed C-O in CN(C)CC(O)CC#N 98.4, N-O in hydroxylamine (NO) 63.6; ΔH 137.8 - 162.0 = -24.2 kcal/mol

CN(C)CCN + chlorine (ClCl) -> hydrogen chloride (Cl) + CN(C)CC(N)Cl; broken H-C in CN(C)CCN 90.4, Cl-Cl in chlorine (ClCl) 57.8; formed H-Cl in hydrogen chloride (Cl) 103.0, C-Cl in CN(C)CC(N)Cl 80.2; ΔH 148.2 - 183.2 = -35.0 kcal/mol